# Geometry and vibrations (calculated, isolated molecules, Å, at the energy minimum)

## CS(=O)(=O)[C@]12C[C@H]1CC[C@@H](/C=N\O)S2, C8H13NO3S2

Harmonic vibrations (cm^-1): 26, 29, 60, 88, 161, 181, 196, 221, 228, 251, 260, 301, 330, 358, 391, 417, 423, 462, 482, 510, 542, 554, 603, 663, 758, 771, 798, 832, 885, 889, 904, 919, 941, 964, 975, 984, 1012, 1064, 1080, 1090, 1102, 1146, 1164, 1194, 1208, 1245, 1259, 1277, 1308, 1340, 1347, 1350, 1361, 1381, 1403, 1423, 1458, 1467, 1477, 1492, 1500, 1702, 3046, 3055, 3062, 3095, 3106, 3132, 3146, 3162, 3169, 3171, 3178, 3246, 3844
Zero-point energy: 5.804 eV
Entropy at 298.15 K (vibrations below 60 cm^-1 counted as 60): 498.2 J/(mol K)
Rotational constants (GHz): 0.979, 0.404, 0.344

27
CS(=O)(=O)[C@]12C[C@H]1CC[C@@H](/C=N\O)S2 C8H13NO3S2
C 0.835 0.283 -1.788
C 0.994 -1.212 -1.504
C 0.439 -2.216 0.899
C 0.231 -0.716 0.881
S -1.222 -0.066 0.118
H -0.373 1.898 -0.975
C -1.542 0.793 -2.367
C 1.251 -1.379 -0.028
H -1.523 -0.043 -3.056
O -2.489 2.655 -1.636
H 2.275 -1.216 0.285
H 0.949 -2.620 1.761
H 1.650 0.817 -1.298
O 1.196 1.574 1.618
N -2.496 1.615 -2.573
H -3.233 3.190 -1.922
C -0.309 0.395 3.381
H 0.103 -1.762 -1.809
C -0.498 0.869 -1.296
H -0.559 -0.603 3.731
H 0.914 0.486 -2.857
H -0.378 -2.797 0.497
H -1.169 0.897 2.947
S 0.955 0.267 2.158
O 2.046 -0.484 2.715
H 0.118 0.986 4.188
H 1.835 -1.612 -2.069

## CS(=O)(=O)[C@]12C[C@@H]1CC[C@H](/C=N\O)S2, C8H13NO3S2

Harmonic vibrations (cm^-1): 18, 45, 49, 144, 160, 187, 207, 216, 225, 264, 297, 313, 348, 362, 378, 400, 418, 434, 475, 514, 528, 541, 595, 632, 715, 758, 772, 816, 861, 878, 899, 918, 943, 971, 979, 995, 1009, 1048, 1068, 1105, 1118, 1139, 1163, 1208, 1226, 1258, 1271, 1293, 1314, 1333, 1340, 1348, 1354, 1385, 1403, 1453, 1458, 1465, 1487, 1496, 1515, 1703, 3055, 3059, 3068, 3112, 3118, 3130, 3141, 3148, 3166, 3175, 3179, 3249, 3846
Zero-point energy: 5.806 eV
Entropy at 298.15 K (vibrations below 60 cm^-1 counted as 60): 493.2 J/(mol K)
Rotational constants (GHz): 1.068, 0.388, 0.366

27
CS(=O)(=O)[C@]12C[C@@H]1CC[C@H](/C=N\O)S2 C8H13NO3S2
H -4.155 -0.227 -0.715
O 2.535 1.248 3.216
H 0.188 -0.913 2.878
C 1.205 -1.192 0.367
S -0.245 1.321 0.749
N 1.577 0.302 3.615
C -3.300 0.445 -0.758
H 2.069 0.701 1.050
C 1.270 -1.087 -1.193
C -0.567 0.631 -0.841
C 0.771 0.297 -1.476
S -1.875 -0.594 -0.839
H -3.241 1.042 0.148
H 1.493 1.008 -1.091
H 2.085 -1.720 0.738
O -1.848 -1.374 0.365
H 2.909 1.519 4.057
H -0.829 0.557 -3.018
H 0.655 -1.864 -1.642
H -3.340 1.066 -1.647
O -1.874 -1.272 -2.107
H 0.013 2.093 -2.462
H 0.333 -1.780 0.642
C 1.150 0.134 1.173
C -0.224 1.055 -2.277
H 2.292 -1.206 -1.550
C 0.954 -0.192 2.617

## CS(=O)(=O)[C@]12C[C@H]3OCOC[C@@H]3[C@@H]1CSCS2, C10H16O4S3

Harmonic vibrations (cm^-1): 40, 73, 99, 113, 155, 195, 213, 219, 224, 250, 253, 287, 304, 318, 328, 358, 368, 373, 390, 428, 439, 487, 516, 545, 563, 606, 622, 659, 704, 750, 760, 777, 809, 836, 851, 920, 927, 944, 967, 972, 979, 1011, 1025, 1053, 1078, 1084, 1123, 1143, 1161, 1167, 1183, 1195, 1204, 1218, 1240, 1246, 1252, 1279, 1286, 1306, 1330, 1343, 1350, 1358, 1368, 1392, 1408, 1417, 1438, 1438, 1459, 1465, 1480, 1486, 1507, 1516, 1523, 2977, 3025, 3029, 3053, 3058, 3063, 3067, 3072, 3083, 3119, 3131, 3133, 3161, 3166, 3178, 3184
Zero-point energy: 7.231 eV
Entropy at 298.15 K (vibrations below 60 cm^-1 counted as 60): 519.3 J/(mol K)
Rotational constants (GHz): 0.579, 0.304, 0.259

33
CS(=O)(=O)[C@]12C[C@H]3OCOC[C@@H]3[C@@H]1CSCS2 C10H16O4S3
C 1.565 -0.080 -0.495
H 0.087 -0.534 3.579
H 1.191 -2.130 0.092
H 1.706 -1.118 1.447
C 0.636 1.220 -2.311
H -2.292 1.033 -0.391
C 0.372 0.431 3.169
H -3.266 -0.843 1.865
H -0.959 -1.570 -1.128
C -3.005 -1.609 1.147
C -0.811 -0.545 -0.779
H -2.356 0.316 -2.004
H 1.586 0.889 0.007
H -3.589 -2.509 1.333
C -0.362 -0.769 0.689
H 0.698 -0.857 -2.247
H 1.431 0.486 2.944
S -3.466 -1.097 -0.522
C 2.969 0.920 -1.945
C 0.452 -0.069 -1.534
O -0.005 1.871 1.026
O 1.946 1.118 -2.886
H 3.887 0.795 -2.508
C 1.137 -1.127 0.521
S -1.285 -2.128 1.442
H 0.088 1.231 3.850
C -2.171 0.108 -0.950
H -0.046 1.335 -3.149
O 2.806 -0.243 -1.150
S -0.579 0.745 1.712
H 0.566 2.096 -1.659
H 3.025 1.789 -1.277
O -1.954 0.845 2.113